Relaxed molecules: calculated positions (Å); atoms in no particular order

Positions:
H1 -0.537 2.357 -0.108
O2 0.681 0.717 1.374
F3 0.395 -2.516 -0.780
H4 -1.855 1.275 -0.637
H5 1.234 -0.038 1.596
C6 -1.150 1.501 0.156
H7 1.056 0.637 -1.203
C8 0.374 -0.147 -0.879
H9 -1.511 -0.478 1.678
H10 -0.390 -0.288 -1.642
O11 -1.014 -0.793 0.913
F12 1.934 -1.540 -1.914
F13 1.988 -1.486 0.239
C14 -0.270 0.288 0.440
Cl15 -2.101 1.944 1.590
C16 1.163 -1.433 -0.824

Bonds of each atom but hydrogen, with their lengths:
O2: H5 0.962, C14 1.400
F3: C16 1.328
C6: H1 1.085, H4 1.085, C14 1.525, Cl15 1.777
C8: H7 1.088, H10 1.089, C14 1.531, C16 1.510
O11: H9 0.965, C14 1.395
F12: C16 1.339
F13: C16 1.347
C14: O2 1.400, C6 1.525, C8 1.531, O11 1.395
Cl15: C6 1.777
C16: F3 1.328, C8 1.510, F12 1.339, F13 1.347

SMILES: OC(O)(CCl)CC(F)(F)F

Atoms in the order of the SMILES: O2, C14, O11, C6, Cl15, C8, C16, F3, F12, F13


Positions:
O1 -1.298 -0.403 -1.365
H2 0.462 1.979 -2.476
C3 -0.531 2.206 -2.080
H4 -0.980 -1.315 -1.390
C5 -0.627 1.768 -0.626
H6 0.553 -4.019 2.061
H7 1.952 -2.960 2.097
H8 -1.130 0.473 1.590
H9 1.393 2.348 -0.131
H10 0.341 2.246 1.279
H11 -0.687 3.281 -2.165
H12 1.763 -4.131 0.763
C13 0.379 2.531 0.228
C14 -0.400 0.268 -0.497
C15 0.474 -2.434 0.640
H16 -1.264 1.693 -2.695
C17 1.243 -3.455 1.433
C18 -0.609 -0.206 0.923
H19 0.632 0.047 -0.795
C20 -0.230 -1.392 1.419
H21 0.195 3.603 0.167
H22 -0.419 -1.618 2.461
O23 0.428 -2.483 -0.579
H24 -1.640 1.975 -0.262

Bonds of each atom but hydrogen, with their lengths:
O1: H4 0.966, C14 1.418
C3: H2 1.093, C5 1.522, H11 1.090, H16 1.086
C5: C3 1.522, C13 1.524, C14 1.523, H24 1.096
C13: C5 1.524, H9 1.091, H10 1.090, H21 1.089
C14: O1 1.418, C5 1.523, C18 1.512, H19 1.097
C15: C17 1.504, C20 1.479, O23 1.221
C17: H6 1.090, H7 1.090, H12 1.085, C15 1.504
C18: H8 1.085, C14 1.512, C20 1.340
C20: C15 1.479, C18 1.340, H22 1.083
O23: C15 1.221

Double bonds: C15=O23, C18=C20

SMILES: CC(=O)/C=C\[C@@H](O)C(C)C

Atoms in the order of the SMILES: C17, C15, O23, C20, C18, C14, O1, C5, C3, C13